A relaxed molecule, calculated positions (Å). Atoms in the order of the SMILES, hydrogens last

O1: at (1.102, -2.853, -0.793)
C2: at (2.376, -2.785, -0.160)
C3: at (2.309, -1.679, 0.870)
C4: at (2.187, -0.298, 0.236)
C5: at (1.882, 0.809, 1.240)
C6: at (0.478, 0.729, 1.855)
C7: at (-0.612, 0.879, 0.830)
C8: at (-1.051, 2.149, 0.449)
C9: at (-2.031, 2.305, -0.519)
C10: at (-2.585, 1.180, -1.125)
C11: at (-3.667, 1.369, -2.143)
F12: at (-3.326, 2.281, -3.067)
F13: at (-4.806, 1.805, -1.583)
F14: at (-3.960, 0.240, -2.793)
C15: at (-2.159, -0.090, -0.763)
C16: at (-1.176, -0.235, 0.210)
H17: at (1.147, -3.489, -1.509)
H18: at (3.157, -2.569, -0.895)
H19: at (2.611, -3.739, 0.320)
H20: at (1.457, -1.888, 1.520)
H21: at (3.203, -1.722, 1.498)
H22: at (3.125, -0.067, -0.274)
H23: at (1.414, -0.323, -0.531)
H24: at (1.987, 1.779, 0.747)
H25: at (2.619, 0.785, 2.048)
H26: at (0.379, 1.520, 2.601)
H27: at (0.354, -0.217, 2.381)
H28: at (-0.625, 3.024, 0.922)
H29: at (-2.369, 3.292, -0.804)
H30: at (-2.585, -0.961, -1.238)
H31: at (-0.835, -1.227, 0.473)

Bonds of each atom but hydrogen, with their lengths:
O1: C2 1.424, H17 0.959
C2: O1 1.424, C3 1.513, H18 1.094, H19 1.093
C3: C2 1.513, C4 1.524, H20 1.092, H21 1.093
C4: C3 1.524, C5 1.525, H22 1.092, H23 1.089
C5: C4 1.525, C6 1.535, H24 1.093, H25 1.094
C6: C5 1.535, C7 1.504, H26 1.092, H27 1.089
C7: C6 1.504, C8 1.397, C16 1.394
C8: C7 1.397, C9 1.386, H28 1.082
C9: C8 1.386, C10 1.393, H29 1.081
C10: C9 1.393, C11 1.498, C15 1.388
C11: C10 1.498, F12 1.342, F13 1.342, F14 1.335
F12: C11 1.342
F13: C11 1.342
F14: C11 1.335
C15: C10 1.388, C16 1.391, H30 1.080
C16: C7 1.394, C15 1.391, H31 1.081

Aromatic bonds: C7:C8, C7:C16, C8:C9, C9:C10, C10:C15, C15:C16

SMILES: OCCCCCc1ccc(C(F)(F)F)cc1